**Vibrations (computed, isolated molecules, harmonic)**

N[C@@H]1C=CC=CC1=O, C6H7NO:

Vibrational wavenumbers, cm⁻¹: 72, 212, 247, 299, 393, 441, 476, 532, 558, 676, 721, 770, 850, 896, 934, 974, 988, 1006, 1043, 1148, 1157, 1176, 1197, 1244, 1313, 1376, 1414, 1448, 1607, 1674, 1681, 1734, 2950, 3178, 3186, 3204, 3209, 3488, 3567
Zero-point energy: 317 kJ/mol
Entropy at 298.15 K (vibrations below 60 cm^-1 counted as 60): 346.4 J/(mol K)
Rotational constants (GHz): 3.156, 2.304, 1.378

O=C1C=CC=C[C@@H]1CCO, C8H10O2:

Vibrational wavenumbers, cm⁻¹: 58, 112, 156, 193, 218, 287, 370, 461, 463, 505, 538, 590, 604, 682, 734, 764, 826, 844, 916, 964, 975, 988, 1010, 1026, 1059, 1077, 1110, 1162, 1191, 1192, 1228, 1283, 1304, 1342, 1382, 1412, 1417, 1436, 1453, 1485, 1514, 1606, 1677, 1708, 3032, 3041, 3053, 3084, 3101, 3172, 3180, 3204, 3210, 3747
Zero-point energy: 438 kJ/mol
Entropy at 298.15 K (vibrations below 60 cm^-1 counted as 60): 389.8 J/(mol K)
Rotational constants (GHz): 2.574, 1.023, 0.820

O=C1C=CC=C[C@@H]1OC(F)(F)F, C7H5F3O2:

Vibrational wavenumbers, cm⁻¹: 22, 52, 61, 152, 232, 255, 310, 416, 440, 475, 490, 532, 553, 596, 632, 675, 704, 716, 788, 834, 923, 941, 970, 985, 1007, 1075, 1133, 1154, 1176, 1195, 1232, 1278, 1304, 1327, 1364, 1412, 1444, 1613, 1685, 1758, 3003, 3186, 3197, 3212, 3216
Zero-point energy: 297 kJ/mol
Entropy at 298.15 K (vibrations below 60 cm^-1 counted as 60): 420.1 J/(mol K)
Rotational constants (GHz): 1.934, 0.635, 0.527

O=C1C=CC=C[C@@H]1[SiH3], C6H8OSi:

Vibrational wavenumbers, cm⁻¹: 72, 142, 166, 169, 336, 438, 468, 504, 559, 598, 610, 641, 754, 787, 790, 869, 922, 958, 960, 971, 975, 984, 1010, 1030, 1058, 1161, 1188, 1257, 1313, 1408, 1453, 1590, 1666, 1714, 2258, 2271, 2284, 3077, 3176, 3180, 3205, 3210
Zero-point energy: 312 kJ/mol
Entropy at 298.15 K (vibrations below 60 cm^-1 counted as 60): 367.9 J/(mol K)
Rotational constants (GHz): 2.295, 1.781, 1.212

C#C[C@@H]1CC=CC(=O)C1, C8H8O:

Vibrational wavenumbers, cm⁻¹: 99, 115, 132, 260, 308, 385, 428, 464, 496, 537, 602, 653, 657, 692, 748, 836, 898, 928, 980, 1003, 1025, 1068, 1110, 1155, 1188, 1251, 1278, 1293, 1327, 1358, 1395, 1422, 1465, 1483, 1668, 1746, 2175, 3023, 3033, 3043, 3090, 3127, 3167, 3201, 3463
Zero-point energy: 358 kJ/mol
Entropy at 298.15 K (vibrations below 60 cm^-1 counted as 60): 370.7 J/(mol K)
Rotational constants (GHz): 3.211, 1.187, 0.894

C#CC[C@@H]1CC=CC(=O)C1, C9H10O:

Vibrational wavenumbers, cm⁻¹: 67, 91, 111, 178, 264, 309, 341, 355, 397, 464, 496, 588, 634, 647, 656, 699, 747, 834, 889, 893, 911, 948, 990, 1007, 1044, 1093, 1118, 1158, 1181, 1245, 1255, 1280, 1298, 1333, 1357, 1393, 1408, 1422, 1466, 1480, 1484, 1667, 1743, 2174, 3015, 3023, 3032, 3044, 3068, 3084, 3105, 3164, 3200, 3462
Zero-point energy: 433 kJ/mol
Entropy at 298.15 K (vibrations below 60 cm^-1 counted as 60): 398.1 J/(mol K)
Rotational constants (GHz): 2.408, 0.885, 0.762